**Fish of single atoms of Al and O, Al6O8, computed**

Start (Å):
O 4.61 -0.09 0.02
O 1.74 1.42 -0.08
Al 0.31 2.25 0.02
O -1.04 1.45 0.04
Al -2.28 0.35 0.02
O -3.35 -0.71 0.01
Al -4.64 -1.63 -0.09
O -4.69 -0.00 -0.05
Al -4.70 1.62 0.04
O -3.52 0.73 0.06
Al -1.26 -1.60 0.02
O 0.19 -2.12 -0.08
Al 1.66 -1.52 0.09
O 3.22 -0.65 -0.07

Relaxed: Al6O8
Energy released: 39.0 eV, ±2%

Relaxed positions (Å):
O (2.56, -2.53, 0.60); O (2.40, 0.67, 0.09); Al (0.80, 1.16, 0.15); O (-0.35, 2.38, 0.24); Al (-1.96, 1.81, 0.17); O (-2.67, -1.86, -0.16); Al (-4.36, -1.62, -0.18); O (-4.98, -0.04, -0.08); Al (-4.98, 1.65, 0.06); O (-3.50, 2.50, 0.18); Al (-1.52, -0.66, -0.03); O (0.21, -0.55, -0.00); Al (2.06, -1.04, -0.07); O (2.53, -2.36, -1.04)